Calculated bonds broken and formed (gas phase, 298.15 K, bond dissociation enthalpies in kJ/mol, ±2 kJ/mol)

CCCC(N)(C#N)CCl + O → CCCC(N)(C#N)CO + Cl: ΔH 14 kJ/mol
  broken: C-Cl in CCCC(N)(C#N)CCl 357, O-H in O 496
  formed: C-O in CCCC(N)(C#N)CO 408, Cl-H in Cl 431